Calculated tautomers (gas phase, 298.15 K, machine-learned potential, ±0.5 kcal/mol):

tautomer A: tautomer B, ΔH (A to B) (kcal/mol), ΔG (A to B) (kcal/mol), B at equilibrium (%)
- C=C(O)OCC=NCC(C)(C)C: CC(=O)OCC=NCC(C)(C)C, -24.7, -26.1, >99